# Computed conformers (isolated molecules, atoms numbered as in the SMILES, hydrogens last, ±0.004 eV)

## O=CN(CS)COc1ccccc1

| conformer | shape | relative energy (eV) |
| --- | --- | --- |
| 1 | O1-C2-N3-C4 3°; C2-N3-C4-S5 83°; N3-C4-S5-H17 -71°; C2-N3-C6-O7 132°; N3-C6-O7-C8 -70° | 0.000 |
| 2 | O1-C2-N3-C4 -1°; C2-N3-C4-S5 -88°; N3-C4-S5-H17 71°; C2-N3-C6-O7 -114°; N3-C6-O7-C8 -175° | 0.015 |
| 3 | O1-C2-N3-C4 -178°; C2-N3-C4-S5 78°; N3-C4-S5-H17 64°; C2-N3-C6-O7 -122°; N3-C6-O7-C8 74° | 0.021 |
| 4 | O1-C2-N3-C4 2°; C2-N3-C4-S5 -114°; N3-C4-S5-H17 -88°; C2-N3-C6-O7 -109°; N3-C6-O7-C8 -174° | 0.070 |
| 5 | O1-C2-N3-C4 5°; C2-N3-C4-S5 72°; N3-C4-S5-H17 -74°; C2-N3-C6-O7 -96°; N3-C6-O7-C8 -178° | 0.079 |

## O=C(O)c1ccnc(-c2ccccc2)n1

| conformer | shape | relative energy (eV) |
| --- | --- | --- |
| 1 | O1-C2-O3-H16 180°; O1-C2-C4-C5 0°; N7-C8-C9-C10 179°; hydrogen bond O3-H···N15 1.99 Å | 0.000 |
| 2 | O1-C2-O3-H16 0°; O1-C2-C4-C5 1°; N7-C8-C9-C10 -1° | 0.119 |
| 3 | O1-C2-O3-H16 0°; O1-C2-C4-C5 -179°; N7-C8-C9-C10 180° | 0.167 |